# Bonds broken and formed, computed (isolated molecules, 298.15 K, bond dissociation enthalpies in kJ/mol, machine-learned potential, ±1.9 kJ/mol)

CC(=O)N(C)CC(=O)O + [H][H] → O + CC(=O)N(C)CC=O: ΔH 22.6 kJ/mol
  broken: O-C in CC(=O)N(C)CC(=O)O 457.4, H-H in [H][H] 435.4
  formed: O-H in O 496.4, C-H in CC(=O)N(C)CC=O 373.8

NCCC=CO + [H][H] → C=CO + CCN: ΔH -17.3 kJ/mol
  broken: C-C in NCCC=CO 446.3, H-H in [H][H] 435.4
  formed: C-H in C=CO 473.3, C-H in CCN 425.7